Relaxed molecules: calculated positions (bohr); atoms in the order of the SMILES, hydrogens last

CC#CC[C@H](C)OC(=O)Cc1ccc(Cl)cc1

C1: at (-2.889, -5.325, -0.090)
C2: at (-3.219, -2.725, 0.774)
C3: at (-3.487, -0.585, 1.513)
C4: at (-3.754, 2.010, 2.423)
C5: at (-3.176, 3.991, 0.404)
C6: at (-4.945, 3.868, -1.828)
O7: at (-0.675, 3.596, -0.612)
C8: at (1.273, 4.159, 0.905)
O9: at (1.073, 5.136, 2.952)
C10: at (3.736, 3.333, -0.280)
C11: at (3.861, 0.487, -0.393)
C12: at (4.472, -0.895, 1.763)
C13: at (4.515, -3.518, 1.715)
C14: at (3.944, -4.760, -0.523)
Cl15: at (3.986, -8.034, -0.603)
C16: at (3.322, -3.427, -2.693)
C17: at (3.279, -0.803, -2.610)
H18: at (-1.186, -6.150, 0.716)
H19: at (-4.494, -6.486, 0.462)
H20: at (-2.717, -5.395, -2.141)
H21: at (-2.507, 2.315, 4.032)
H22: at (-5.684, 2.332, 3.080)
H23: at (-3.213, 5.849, 1.292)
H24: at (-6.875, 4.220, -1.208)
H25: at (-4.860, 2.005, -2.693)
H26: at (-4.437, 5.284, -3.230)
H27: at (5.258, 4.098, 0.865)
H28: at (3.855, 4.121, -2.179)
H29: at (4.908, 0.087, 3.503)
H30: at (4.986, -4.592, 3.386)
H31: at (2.878, -4.431, -4.414)
H32: at (2.772, 0.247, -4.288)

Double bond: C8=O9
Triple bond: C2#C3
Aromatic bonds: C11:C12, C11:C17, C12:C13, C13:C14, C14:C16, C16:C17

Angles: C1–C2–C3 179°, C2–C3–C4 179°, C3–C4–C5 113°, C4–C5–C6 113°, C4–C5–O7 110°, C6–C5–O7 106°, C5–O7–C8 117°, O7–C8–O9 124°, O7–C8–C10 111°, O9–C8–C10 125°, C8–C10–C11 110°, C10–C11–C12 120°, C10–C11–C17 121°, C12–C11–C17 119°, C11–C12–C13 121°, C12–C13–C14 119°, C13–C14–Cl15 119°, C13–C14–C16 121°, Cl15–C14–C16 119°, C14–C16–C17 119°, C11–C17–C16 121°

C5 [C@H]: H23, C6, O7 anticlockwise seen from C4

CC(=O)O[C@H](CC1CC1)C(F)(F)F

C1: at (4.921, -2.558, 1.402)
C2: at (3.587, -0.455, 0.060)
O3: at (4.159, 1.738, 0.116)
O4: at (1.570, -1.371, -1.232)
C5: at (0.036, 0.446, -2.493)
C6: at (-2.406, 0.883, -1.048)
C7: at (-1.927, 1.983, 1.530)
C8: at (-1.434, 0.241, 3.719)
C9: at (-3.893, 1.657, 3.546)
C10: at (-0.420, -0.610, -5.118)
F11: at (1.746, -0.988, -6.348)
F12: at (-1.802, 1.013, -6.480)
F13: at (-1.659, -2.806, -5.066)
H14: at (3.773, -3.145, 3.006)
H15: at (6.741, -1.897, 2.065)
H16: at (5.137, -4.175, 0.155)
H17: at (1.092, 2.199, -2.712)
H18: at (-3.404, -0.913, -0.864)
H19: at (-3.596, 2.146, -2.161)
H20: at (-0.897, 3.748, 1.545)
H21: at (-1.476, -1.765, 3.340)
H22: at (-0.087, 0.832, 5.132)
H23: at (-5.565, 0.591, 3.063)
H24: at (-4.202, 3.199, 4.842)

Double bond: C2=O3

Angles: C1–C2–O3 126°, C1–C2–O4 110°, O3–C2–O4 124°, C2–O4–C5 116°, O4–C5–C6 111°, O4–C5–C10 106°, C6–C5–C10 112°, C5–C6–C7 112°, C6–C7–C8 119°, C6–C7–C9 119°, C8–C7–C9 60°, C7–C8–C9 60°, C7–C9–C8 60°, C5–C10–F11 111°, C5–C10–F12 110°, C5–C10–F13 112°, F11–C10–F12 108°, F11–C10–F13 108°, F12–C10–F13 108°

C5 [C@H]: H17, C6, C10 anticlockwise seen from O4